Bond strengths (calculated, isolated molecules, 298.15 K, ±0.5 kcal/mol):

**CCC1NC(=O)NC1=O**

bond: radicals formed | bond dissociation enthalpy (kcal/mol)
C-C: [CH2]C + O=C1[CH]NC(=O)N1 | 76.1
C-H: CC[C]1NC(=O)NC1=O + [H] | 83.1
C-C: [CH3] + [CH2]C1NC(=O)NC1=O | 91.3
C-H: C[CH]C1NC(=O)NC1=O + [H] | 99.8
C-H: [CH2]CC1NC(=O)NC1=O + [H] | 101.6
N-H: CCC1[N]C(=O)NC1=O + [H] | 107.1
N-H: CCC1NC(=O)[N]C1=O + [H] | 119.8

**CC(=O)C1CCCS1**

C-C: C[C]=O + [CH]1CCCS1 | 75.6
C-H: CC(=O)[C]1CCCS1 + [H] | 80.6
C-C: [CH3] + O=[C]C1CCCS1 | 86.0
C-H: CC(=O)C1CC[CH]S1 + [H] | 92.3
C-H: [CH2]C(=O)C1CCCS1 + [H] | 96.4
C-H: CC(=O)C1C[CH]CS1 + [H] | 98.4
C-H: CC(=O)C1[CH]CCS1 + [H] | 99.3

**O=[N+]([O-])CCO**

C-N: O=[N+][O-] + [CH2]CO | 63.1
C-C: [CH2][N+](=O)[O-] + [CH2]O | 88.7
C-H: O=[N+]([O-])C[CH]O + [H] | 94.5
C-O: [CH2]C[N+](=O)[O-] + [OH] | 96.4
C-H: O=[N+]([O-])[CH]CO + [H] | 98.9
O-H: [O]CC[N+](=O)[O-] + [H] | 108.3